Geometry, computed (gas phase, Å, at the energy minimum)

Cl[C@@H]1C=C[C@H]([C@H]2CO2)C=C1, C8H9ClO:

Rotational constants (GHz): 2.658, 0.598, 0.576

19
C8H9ClO
C 1.262 -0.587 -1.578
H -2.110 0.516 0.069
C -0.554 0.179 2.913
C -1.177 0.227 -0.401
H -1.693 1.120 -2.231
H 0.685 1.236 1.437
H 1.771 -1.491 0.241
O 0.735 -0.423 2.752
C -0.199 -0.526 0.446
C -0.954 0.562 -1.671
C 0.297 0.201 -2.393
C 1.033 -0.919 -0.308
H -0.585 1.011 3.603
H -0.678 -1.430 0.837
H 0.072 -0.305 -3.330
H -1.377 -0.523 2.971
Cl 1.113 1.733 -2.945
C 0.179 0.301 1.656
H 2.180 -0.882 -2.068

Cl[C@@H]1C=C[C@@H]([C@H]2CO2)C=C1, C8H9ClO:

Rotational constants (GHz): 3.670, 0.551, 0.504

19
C8H9ClO
H 2.966 0.213 -0.960
H -2.225 -1.661 1.820
C -0.573 -0.222 1.627
H 1.520 2.108 -1.793
C -0.331 1.049 -1.668
Cl 1.553 0.573 -3.534
C 1.149 1.086 -1.833
C 1.887 0.213 -0.879
H -2.019 0.300 -0.690
O -0.304 -1.213 2.617
H 1.860 -1.158 0.703
C -0.938 0.286 -0.759
H -0.301 0.786 1.924
C -0.211 -0.596 0.207
C -1.669 -0.884 2.331
H -2.188 -0.368 3.127
H -0.908 1.667 -2.342
C 1.275 -0.546 0.029
H -0.545 -1.631 0.072

CC(=O)[C@H]1[C@@H](OC(=O)[C@H]2N[C@H](C(N)=O)CCS2)CCC[C@]1(C)Br, C15H23BrN2O4S:

Rotational constants (GHz): 0.342, 0.115, 0.109

46
C15H23BrN2O4S
C 1.223 -0.825 2.510
H 2.024 -4.114 1.016
H -1.233 -0.655 -3.661
C -2.849 0.307 -1.958
H 2.770 -1.737 1.385
H -4.593 1.422 -1.384
C -2.936 2.034 -0.140
C -0.690 1.426 -1.614
Br 1.256 -2.432 3.683
C 0.758 1.083 -1.333
N -1.433 0.194 -1.615
C 0.963 -2.363 0.453
O -0.202 -2.187 0.165
O 1.688 1.314 -2.059
H 3.963 0.477 1.024
H -2.193 -0.591 -5.127
H -3.498 2.859 0.291
H 1.452 1.907 2.019
H 1.775 0.516 4.088
O -4.170 0.440 -3.950
C 2.098 -0.131 0.206
C 2.977 0.920 0.864
H -0.308 0.566 1.905
H -0.494 -0.087 3.543
H -2.932 1.214 0.581
C 2.177 0.193 3.128
H -1.278 -0.323 -0.758
S -1.251 2.672 -0.356
H 3.069 2.093 2.666
C 1.688 -3.630 0.098
N -2.074 -0.404 -4.149
H -3.392 2.394 -2.204
C 2.393 1.382 2.193
H 3.103 1.751 0.170
H 3.138 -0.291 3.323
H 1.037 -4.293 -0.462
H -0.895 -1.080 2.133
H 2.579 -3.394 -0.488
C -0.214 -0.328 2.519
H 2.578 -0.510 -0.698
C -3.523 1.598 -1.470
O 0.835 0.436 -0.165
C 1.796 -1.295 1.161
H -3.342 -0.543 -1.481
C -3.101 0.130 -3.456
H -0.740 1.886 -2.598

CS(=O)(=O)c1cc[nH]n1, C4H6N2O2S:

Rotational constants (GHz): 3.127, 1.067, 0.960

15
C4H6N2O2S
N -1.357 0.035 -0.228
N -1.856 1.265 -0.381
H 1.611 -2.876 -0.533
H 1.481 -1.383 -1.513
H 0.002 -2.300 -1.065
C 0.113 1.615 0.503
C -0.161 0.249 0.312
O 0.210 -1.922 1.701
O 2.157 -0.524 1.051
S 0.881 -1.097 0.745
H 1.004 2.050 0.915
H -2.773 1.369 -0.777
H -1.294 3.281 -0.013
C -1.021 2.243 0.044
C 1.002 -2.004 -0.761

N#C[C@]12CNCC[C@H]1N[C@@H](NCc1ncccn1)O2, C12H16N6O:

Rotational constants (GHz): 0.660, 0.282, 0.254

35
C12H16N6O
C -1.497 -1.630 -2.657
C 1.009 0.572 2.605
H -0.001 -1.614 -4.209
C -0.965 -1.229 0.967
H -1.821 -1.311 1.637
N -1.134 -2.043 -0.211
C -1.907 1.302 -1.337
H 1.010 -0.338 -0.970
C -0.070 -1.389 -3.146
O -0.989 0.176 0.519
H -0.236 -2.412 -0.501
H 0.702 1.340 -1.368
H -2.182 -1.065 -3.293
N 0.208 -1.585 1.680
N -2.546 2.164 -1.769
H 0.668 3.634 3.587
H 0.630 -2.058 -2.639
N 1.971 0.620 1.679
H -1.770 -2.683 -2.744
N 0.399 -0.026 -2.925
H 1.121 -1.336 3.530
C -1.711 -1.174 -1.225
H 1.024 -1.488 1.084
C -1.060 0.187 -0.890
H -0.508 -0.677 3.422
C 0.429 -0.795 2.882
H 3.257 1.866 0.664
H -2.780 -1.087 -1.020
C 2.038 2.968 2.061
H 2.443 3.941 1.831
H -0.144 0.629 -3.476
C 2.478 1.823 1.415
N 0.537 1.599 3.309
C 1.057 2.795 3.025
C 0.340 0.324 -1.520

N#C[C@]12CNCC[C@@H]1N[C@H](NCc1ncccn1)O2, C12H16N6O:

Rotational constants (GHz): 0.744, 0.277, 0.246

35
C12H16N6O
C -0.680 0.879 1.064
H 2.651 0.738 0.616
C 1.535 1.571 3.060
H 0.140 -0.972 2.584
C 1.033 -0.613 2.073
H 0.492 1.649 3.365
N -0.065 0.831 -2.327
C -2.102 -3.289 -1.680
N -1.292 -2.531 -2.425
H -1.094 0.067 -3.962
H 2.131 2.031 3.845
C -0.545 -0.308 -3.097
H 2.682 2.868 1.700
H 0.747 2.430 -0.793
C -3.054 -2.749 -0.830
C -3.155 -1.365 -0.811
C 0.641 0.234 0.849
N 1.464 1.714 -0.755
H 0.935 3.056 1.577
O 0.634 -0.458 -0.374
C 0.990 0.525 -1.436
H 2.839 0.026 2.783
N -1.702 1.395 1.231
H 1.590 -1.475 1.712
H -3.879 -0.857 -0.186
H -0.850 1.235 -1.824
C 1.737 2.328 1.715
C 1.710 1.296 0.611
N -2.367 -0.591 -1.553
N 1.863 0.145 3.013
C -1.457 -1.214 -2.307
H 0.301 -0.886 -3.464
H -3.689 -3.373 -0.221
H -1.972 -4.360 -1.769
H 1.786 0.023 -1.983